# Deprotonation enthalpies of FC(F)C1CCNS1, calculated (gas phase, 298.15 K, ±0.5 kcal/mol)

ion formed,atom,deprotonation enthalpy (kcal/mol)
FC(F)C1CC[N-]S1,N,368.8